## Enthalpies of isomers, computed (isolated molecules, 298.15 K, from a machine-learned potential, ±0.2 kcal/mol)

### C13H21BN2O5S

isomer: enthalpy above the lowest of these (kcal/mol)
CC[C@]1(OC(=O)c2ncc[nH]2)CSCCCC[C@@H]1OB(O)O: 0.0
CC[C@]1(OC(=O)c2ncc[nH]2)CSCCCC[C@H]1OB(O)O: 1.6

### C12H12N2

N#CC/C=C/[C@H]1C[C@@H]1c1ccncc1: 0.0
N#CC/C=C/[C@H]1C[C@H]1c1ccncc1: 0.5
N#CC/C=C\[C@H]1C[C@@H]1c1ccncc1: 0.8
N#CC/C=C\[C@H]1C[C@H]1c1ccncc1: 1.4

### C8H13NO4S

CC(=O)N[C@H]1CC[C@H](S(C)(=O)=O)C1=O: 0.0
CC(=O)N[C@H]1CC[C@@H](S(C)(=O)=O)C1=O: 0.2